Computed tautomers (gas phase, 298.15 K, from a machine-learned potential, ±1.2 kJ/mol)

tautomer A	tautomer B	ΔH (A to B) (kJ/mol)	ΔG (A to B) (kJ/mol)
C=C(O)[SiH2]CS	CC(=O)[SiH2]CS	-25	-29
C=C(O)[SiH2]COC	COC[SiH2]C(C)=O	-34	-36
COC[SiH2]C(=N)O	COC[SiH2]C(N)=O	-46	-46
CO[SiH2]C=C(O)O	CO[SiH2]CC(=O)O	-74	-74
C=C(O)[SiH2]C	C[SiH2]C(C)=O	-27	-31
C[SiH2]C(=N)O	C[SiH2]C(N)=O	-41	-43
C=C(O)C[SiH2]C	C[SiH2]CC(C)=O	-55	-57
C[SiH2]C=C(C)O	C[SiH2]CC(C)=O	-41	-43
C=C(O)O[SiH2]C	C[SiH2]OC(C)=O	-106	-107
N#C[SiH2]C=C(O)O	N#C[SiH2]CC(=O)O	-81	-83
NC[SiH2]C=CO	NC[SiH2]CC=O	-8	-14
OC=C[SiH2]O	O=CC[SiH2]O	-26	-26
OC=Cc1ccccc1	O=CCc1ccccc1	-22	-25